Bond dissociation enthalpy by substituent (computed, gas phase, 298.15 K, ±0.5 kcal/mol)

substituent: molecule, product, bond dissociation enthalpy (kcal/mol)
- 4-nitrophenyl: O=[N+]([O-])c1ccc(C(CO)OP(=O)(O)O)cc1, O=[N+]([O-])c1ccc([C](CO)OP(=O)(O)O)cc1 + [H], 87.7
- formyl: O=CC(CO)OP(=O)(O)O, O=C[C](CO)OP(=O)(O)O + [H], 88.5
- methoxy: COC(CO)OP(=O)(O)O, CO[C](CO)OP(=O)(O)O + [H], 97.4
- acetamido: CC(=O)NC(CO)OP(=O)(O)O, CC(=O)N[C](CO)OP(=O)(O)O + [H], 97.4
- methylsulfonyl: CS(=O)(=O)C(CO)OP(=O)(O)O, CS(=O)(=O)[C](CO)OP(=O)(O)O + [H], 97.6
- dimethylamino: CN(C)C(CO)OP(=O)(O)O, CN(C)[C](CO)OP(=O)(O)O + [H], 97.7
- phenoxy: O=P(O)(O)OC(CO)Oc1ccccc1, O=P(O)(O)O[C](CO)Oc1ccccc1 + [H], 98.2
- ethyl: CCC(CO)OP(=O)(O)O, CC[C](CO)OP(=O)(O)O + [H], 98.5